Calculated electron affinities of radicals (gas phase, 298.15 K, ±2 kJ/mol)

| radical | anion | electron affinity (kJ/mol) |
| --- | --- | --- |
| C=C(C)[CH]C(=O)OC(C)C | C=C(C)[CH-]C(=O)OC(C)C | 170 |
| C#CCCC(C)OC([CH2])=O | C#CCCC(C)OC([CH2-])=O | 186 |
| [C]#CCCC(C)OC(C)=O | [C-]#CCCC(C)OC(C)=O | 297 |